Reaction enthalpies from bond strengths (calculated, gas phase, 298.15 K, bond dissociation enthalpies in kcal/mol, ±0.6 kcal/mol):

C#CC(C=CCC(C)=O)OC=C + hydrogen fluoride, F -> C=COC(F)C=CCC(C)=O + acetylene, C#C; broken C-C in C#CC(C=CCC(C)=O)OC=C 105.4, F-H in hydrogen fluoride, F 136.3; formed C-F in C=COC(F)C=CCC(C)=O 102.9, C-H in acetylene, C#C 133.2; ΔH 241.7 - 236.1 = 5.6 kcal/mol